Conformers (computed, isolated molecules, atoms numbered as in the SMILES, hydrogens last, machine-learned potential, ±0.004 eV)

N#Cc1ccc([C@H]2COC(=O)C2)cc1:

| conformer | shape | ΔE (eV) |
| --- | --- | --- |
| 1 | C5-C6-C7-C8 -59° | 0.000 |
| 2 | C5-C6-C7-C8 144° | 0.003 |

N#Cc1ccc([C@H]2COC(=O)[C@H]2B(O)O)cc1:

| conformer | shape | ΔE (eV) |
| --- | --- | --- |
| 1 | C5-C6-C7-C8 -40°; C10-C12-B13-O14 166°; C12-B13-O14-H24 179°; C12-B13-O15-H25 2°; hydrogen bond O15-H···O11 1.94 Å | 0.000 |
| 2 | C5-C6-C7-C8 20°; C10-C12-B13-O14 -121°; C12-B13-O14-H24 178°; C12-B13-O15-H25 -180° | 0.345 |
| 3 | C5-C6-C7-C8 -38°; C10-C12-B13-O14 46°; C12-B13-O14-H24 -177°; C12-B13-O15-H25 -179° | 0.356 |
| 4 | C5-C6-C7-C8 148°; C10-C12-B13-O14 28°; C12-B13-O14-H24 178°; C12-B13-O15-H25 -178° | 0.369 |

N#Cc1ccc([C@H]2COC(=O)[C@@H]2B(O)O)cc1:

| conformer | shape | ΔE (eV) |
| --- | --- | --- |
| 1 | C5-C6-C7-C8 126°; C10-C12-B13-O14 28°; C12-B13-O14-H24 -5°; C12-B13-O15-H25 -179°; hydrogen bond O14-H···O11 1.98 Å | 0.000 |
| 2 | C5-C6-C7-C8 -44°; C10-C12-B13-O14 38°; C12-B13-O14-H24 -5°; C12-B13-O15-H25 -178°; hydrogen bond O14-H···O11 2.13 Å | 0.040 |
| 3 | C5-C6-C7-C8 122°; C10-C12-B13-O14 20°; C12-B13-O14-H24 -2°; C12-B13-O15-H25 -2°; hydrogen bond O14-H···O11 1.98 Å | 0.128 |

N#Cc1ccc([C@H]2COC(=O)[C@H]2C2CC2)cc1:

| conformer | shape | ΔE (eV) |
| --- | --- | --- |
| 1 | C5-C6-C7-C8 -35°; C10-C12-C13-C14 -87° | 0.000 |
| 2 | C5-C6-C7-C8 -35°; C10-C12-C13-C14 29° | 0.027 |
| 3 | C5-C6-C7-C8 137°; C10-C12-C13-C14 -43° | 0.029 |
| 4 | C5-C6-C7-C8 -8°; C10-C12-C13-C14 -45° | 0.055 |
| 5 | C5-C6-C7-C8 145°; C10-C12-C13-C14 -154° | 0.059 |

N#Cc1ccc([C@H]2COC(=O)[C@@H]2C2CC2)cc1:

| conformer | shape | ΔE (eV) |
| --- | --- | --- |
| 1 | C5-C6-C7-C8 -57°; C10-C12-C13-C14 88° | 0.000 |
| 2 | C5-C6-C7-C8 -60°; C10-C12-C13-C14 -33° | 0.012 |
| 3 | C5-C6-C7-C8 -38°; C10-C12-C13-C14 -30° | 0.023 |
| 4 | C5-C6-C7-C8 -36°; C10-C12-C13-C14 84° | 0.037 |
| 5 | C5-C6-C7-C8 143°; C10-C12-C13-C14 -164° | 0.080 |

N#Cc1ccc([C@H]2COC(=O)[C@@H]2CCl)cc1:

| conformer | shape | ΔE (eV) |
| --- | --- | --- |
| 1 | C5-C6-C7-C8 -54°; C10-C12-C13-Cl14 -68° | 0.000 |
| 2 | C5-C6-C7-C8 -46°; C10-C12-C13-Cl14 -64° | 0.044 |
| 3 | C5-C6-C7-C8 -34°; C10-C12-C13-Cl14 178° | 0.048 |
| 4 | C5-C6-C7-C8 -61°; C10-C12-C13-Cl14 80° | 0.130 |
| 5 | C5-C6-C7-C8 -36°; C10-C12-C13-Cl14 67° | 0.192 |